Tautomeric equilibria (calculated, isolated molecules, 298.15 K, ±0.4 kcal/mol):

{"tautomer_a": "NC(=O)c1nc(N)c[nH]1", "tautomer_b": "N=C1C=NC(=C(N)O)N1", "delta_h_a_to_b_kcal_per_mol": 33.9, "delta_g_a_to_b_kcal_per_mol": 34.3}
{"tautomer_a": "NC(=O)c1nc(N)c[nH]1", "tautomer_b": "N=C(O)c1ncc(N)[nH]1", "delta_h_a_to_b_kcal_per_mol": 14.4, "delta_g_a_to_b_kcal_per_mol": 14.8}
{"tautomer_a": "NC(=O)c1nc(N)c[nH]1", "tautomer_b": "N=C(O)C1N=CC(N)=N1", "delta_h_a_to_b_kcal_per_mol": 28.9, "delta_g_a_to_b_kcal_per_mol": 29.3}
{"tautomer_a": "NC(=O)c1nc(N)c[nH]1", "tautomer_b": "NC(=O)c1ncc(N)[nH]1", "delta_h_a_to_b_kcal_per_mol": 2.2, "delta_g_a_to_b_kcal_per_mol": 2.0}
{"tautomer_a": "NC(=O)c1nc([N+](=O)[O-])c[nH]1", "tautomer_b": "N=C(O)c1ncc([N+](=O)[O-])[nH]1", "delta_h_a_to_b_kcal_per_mol": 14.0, "delta_g_a_to_b_kcal_per_mol": 14.5}
{"tautomer_a": "NC(=O)c1nc([N+](=O)[O-])c[nH]1", "tautomer_b": "N=C(O)C1=NC([N+](=O)[O-])C=N1", "delta_h_a_to_b_kcal_per_mol": 40.8, "delta_g_a_to_b_kcal_per_mol": 40.6}
{"tautomer_a": "NC(=O)c1nc([N+](=O)[O-])c[nH]1", "tautomer_b": "N=C(O)C1N=CC([N+](=O)[O-])=N1", "delta_h_a_to_b_kcal_per_mol": 42.7, "delta_g_a_to_b_kcal_per_mol": 42.6}
{"tautomer_a": "NC(=O)c1nc([N+](=O)[O-])c[nH]1", "tautomer_b": "NC(=O)c1ncc([N+](=O)[O-])[nH]1", "delta_h_a_to_b_kcal_per_mol": 1.3, "delta_g_a_to_b_kcal_per_mol": 1.4}